Vibrations of N#C[C@H]1C=CCC[C@H]1OC(F)(F)F, C8H8F3NO, calculated (gas phase, harmonic)

Frequencies (harmonic, cm-1): 29, 60, 77, 110, 135, 213, 222, 290, 312, 379, 400, 448, 482, 494, 551, 616, 628, 659, 698, 711, 757, 832, 884, 900, 933, 988, 997, 1012, 1072, 1090, 1102, 1139, 1169, 1186, 1234, 1262, 1280, 1307, 1327, 1342, 1350, 1381, 1389, 1421, 1433, 1486, 1509, 1705, 2293, 3029, 3055, 3072, 3080, 3083, 3118, 3171, 3197
Zero-point energy: 4.222 eV
Entropy at 298.15 K (vibrations below 60 cm^-1 counted as 60): 447.4 J/(mol K)
Rotational constants (GHz): 1.277, 0.573, 0.481